## Reaction enthalpies from bond strengths (calculated, gas phase, 298.15 K, bond dissociation enthalpies in kJ/mol, ±2 kJ/mol)

FC1CCCC(C(F)(F)F)C1 + S → FC1CCCC(S)C1 + FC(F)F; broken C-C in FC1CCCC(C(F)(F)F)C1 418.5, S-H in S 380.5; formed C-S in FC1CCCC(S)C1 311.8, C-H in FC(F)F 446.1; ΔH 799.0 - 757.9 = 41.1 kJ/mol